Calculated positions (Å) and forces (kcal/mol/Å, ±0.2), distorted molecules. Atoms in the order of the SMILES, hydrogens last

CC(=O)N/C(C)=C/CC(=O)O

Energy above the relaxed shape: 57.1 kcal/mol

C1: at (-3.689, -0.588, 0.338); force (51.5, -82.2, -90.5)
C2: at (-2.210, -0.522, 0.700); force (14.1, 30.0, -45.8)
O3: at (-1.749, -0.897, 1.741); force (-3.6, -11.3, 20.4)
N4: at (-1.399, 0.066, -0.298); force (-15.9, -1.9, 9.7)
C5: at (-0.034, 0.443, -0.245); force (-46.1, 1.6, -36.4)
C6: at (0.402, 1.167, -1.415); force (-114.2, -48.8, -96.1)
C7: at (0.777, 0.160, 0.702); force (-7.2, -57.4, 147.5)
C8: at (2.191, 0.518, 0.857); force (29.3, 43.8, -16.0)
C9: at (3.017, -0.435, 0.024); force (-78.9, -43.5, 317.0)
O10: at (3.307, -0.310, -1.018); force (82.5, 17.3, -272.2)
O11: at (3.299, -1.583, 0.869); force (-40.2, 85.5, 14.4)
H12: at (-4.137, -1.233, 1.012); force (-24.3, -23.1, 29.2)
H13: at (-3.879, -1.048, -0.790); force (19.0, 18.8, 64.1)
H14: at (-4.146, 0.297, 0.243); force (-34.5, 80.4, 5.9)
H15: at (-1.871, 0.399, -1.126); force (-1.0, -4.3, 4.7)
H16: at (1.368, 1.353, -1.526); force (93.6, 21.8, 0.6)
H17: at (0.161, 0.441, -2.404); force (11.8, 41.4, 53.4)
H18: at (-0.223, 2.043, -1.586); force (4.1, 4.6, -0.7)
H19: at (0.305, -0.367, 1.645); force (25.6, 20.4, -50.1)
H20: at (2.384, 1.514, 0.388); force (-2.5, -13.4, 10.0)
H21: at (2.538, 0.591, 1.905); force (-8.7, -9.4, -14.6)
H22: at (3.684, -2.117, 0.256); force (45.3, -70.4, -54.4)

CC(=O)C[C@@H]1COC(=O)[C@H]1CC(=O)O

Energy above the relaxed shape: 26.6 kcal/mol

C1: at (-1.822, 1.651, 2.051); force (1.0, -2.7, 19.4)
C2: at (-1.036, 1.532, 0.775); force (155.5, -88.2, 352.7)
O3: at (-1.460, 1.771, -0.175); force (-170.7, 95.8, -385.6)
C4: at (0.398, 1.063, 0.927); force (14.4, -5.2, 12.1)
C5: at (1.052, 0.496, -0.325); force (-0.2, 0.5, 1.2)
C6: at (1.338, 1.530, -1.413); force (0.5, -0.6, -0.1)
O7: at (1.487, 0.774, -2.628); force (-0.5, 0.0, 0.0)
C8: at (0.883, -0.427, -2.503); force (0.4, 0.3, 0.6)
O9: at (0.860, -1.235, -3.385); force (-0.1, -0.3, -0.7)
C10: at (0.282, -0.563, -1.113); force (0.5, 0.3, -0.1)
C11: at (0.366, -1.998, -0.636); force (-0.1, 0.1, -0.2)
C12: at (-0.513, -2.286, 0.545); force (0.1, 0.2, 0.0)
O13: at (-1.249, -1.500, 1.088); force (-0.5, -0.2, -0.3)
O14: at (-0.393, -3.562, 0.950); force (0.0, 0.1, 0.1)
H15: at (-1.236, 2.153, 2.821); force (-1.3, -0.1, 1.4)
H16: at (-2.042, 0.644, 2.406); force (-0.4, 0.8, 0.8)
H17: at (-2.747, 2.188, 1.869); force (0.1, 0.4, -0.5)
H18: at (0.429, 0.336, 1.738); force (1.9, -0.5, 0.3)
H19: at (0.972, 1.928, 1.280); force (0.7, -0.6, 0.1)
H20: at (2.011, 0.055, -0.031); force (-0.3, 0.1, -0.6)
H21: at (0.510, 2.225, -1.534); force (0.3, 0.3, -0.4)
H22: at (2.266, 2.074, -1.254); force (-0.7, 0.0, 0.1)
H23: at (-0.765, -0.264, -1.201); force (-0.5, -0.6, -0.2)
H24: at (1.390, -2.275, -0.375); force (-0.1, 0.2, 0.0)
H25: at (0.073, -2.669, -1.445); force (-0.1, -0.2, 0.0)
H26: at (-0.995, -3.672, 1.696); force (0.0, -0.1, 0.0)

C=CCCNC(=O)[C@@H](N)C(C)=O

Energy above the relaxed shape: 10.7 kcal/mol

C1: at (-2.130, 1.966, -0.310); force (-45.8, -5.1, 4.1)
C2: at (-1.239, 2.704, 0.308); force (31.4, 6.7, 5.6)
C3: at (0.219, 2.633, -0.012); force (17.8, -25.4, 15.9)
C4: at (1.009, 1.804, 1.104); force (34.4, 63.7, -34.3)
N5: at (0.616, 0.476, 1.109); force (-65.1, -56.2, 55.0)
C6: at (1.071, -0.492, 0.325); force (43.7, 44.7, -40.2)
O7: at (1.975, -0.235, -0.496); force (-13.0, -21.1, 11.6)
C8: at (0.412, -1.836, 0.409); force (-14.1, -5.2, -5.3)
N9: at (-0.606, -1.890, 1.428); force (-27.8, 28.9, -28.9)
C10: at (-0.178, -2.161, -0.991); force (-22.2, -6.8, 11.5)
C11: at (0.762, -2.538, -2.075); force (-10.8, 57.9, -23.8)
O12: at (-1.392, -2.144, -1.125); force (17.3, 2.5, 1.3)
H13: at (-3.193, 2.000, -0.028); force (13.3, -0.6, -3.1)
H14: at (-1.880, 1.308, -1.109); force (6.0, -7.5, -11.0)
H15: at (-1.503, 3.336, 1.141); force (-5.3, 3.7, 2.2)
H16: at (0.669, 3.616, -0.066); force (1.7, 4.7, -2.4)
H17: at (0.412, 2.077, -0.943); force (-4.5, 9.1, 3.9)
H18: at (0.871, 2.299, 2.068); force (-3.6, -8.9, 1.1)
H19: at (2.114, 1.877, 0.862); force (-29.1, -4.4, 4.4)
H20: at (-0.190, 0.161, 1.703); force (26.2, 11.4, -17.3)
H21: at (1.206, -2.534, 0.593); force (10.8, -10.7, 2.4)
H22: at (-1.525, -1.965, 0.949); force (18.7, -0.9, 12.5)
H23: at (-0.487, -2.634, 2.052); force (3.4, -26.5, 18.6)
H24: at (1.544, -1.743, -2.097); force (-9.3, -16.5, -1.9)
H25: at (1.206, -3.458, -1.874); force (18.7, -36.0, 9.3)
H26: at (0.206, -2.569, -3.025); force (7.3, -1.6, 9.0)

COC(=O)/C=C(\O)C[N+](=O)[O-]

Energy above the relaxed shape: 114.6 kcal/mol

C1: at (-1.069, 0.939, -3.172); force (-120.3, -45.1, -28.2)
O2: at (-0.532, 1.016, -1.812); force (-25.0, 60.3, -135.4)
C3: at (-0.764, -0.022, -1.150); force (119.3, -4.0, 157.7)
O4: at (-1.362, -1.021, -1.202); force (-89.6, -67.9, -73.1)
C5: at (0.149, 0.074, 0.054); force (33.4, 177.2, -79.2)
C6: at (0.151, -0.745, 0.991); force (26.3, -52.7, 164.7)
O7: at (-0.568, -1.810, 0.994); force (59.2, -63.5, 158.3)
C8: at (0.858, -0.675, 2.466); force (140.4, -3.9, -191.6)
N9: at (1.755, 0.554, 2.592); force (-2.6, -180.8, -78.0)
O10: at (1.201, 1.419, 2.992); force (-152.5, 239.0, 134.0)
O11: at (2.799, 0.648, 2.072); force (105.1, -36.3, -45.3)
H12: at (-2.393, 0.955, -3.144); force (86.2, -7.8, 9.4)
H13: at (-0.884, -0.075, -3.766); force (4.6, 51.9, 39.6)
H14: at (-0.989, 1.808, -3.812); force (29.4, 5.8, 13.4)
H15: at (0.701, 1.067, 0.272); force (-19.0, -39.9, -19.0)
H16: at (-1.041, -1.865, 0.272); force (-90.2, -11.4, -140.2)
H17: at (1.598, -1.469, 2.462); force (3.3, -10.4, -12.1)
H18: at (0.312, -0.948, 3.192); force (-108.0, -10.6, 124.8)

Cl[C@H]1C=C[C@H](Br)C=C1

Energy above the relaxed shape: 7.1 kcal/mol

Cl1: at (2.697, -0.476, -1.073); force (7.6, -4.4, -5.2)
C2: at (1.492, -0.050, 0.182); force (-29.8, 32.1, -33.6)
C3: at (0.745, 1.227, -0.335); force (-9.2, -88.3, 35.2)
C4: at (-0.574, 1.213, -0.468); force (8.8, -5.4, 3.4)
C5: at (-1.416, 0.050, -0.199); force (-28.2, -27.3, 0.9)
Br6: at (-2.761, 0.545, 1.271); force (11.1, -2.3, -11.3)
C7: at (-0.708, -1.183, 0.261); force (-27.9, -6.7, 0.4)
C8: at (0.608, -1.211, 0.432); force (-3.8, -5.9, -0.5)
H9: at (2.071, 0.195, 1.032); force (13.1, 5.6, 20.9)
H10: at (1.342, 2.037, -0.508); force (29.6, 46.6, -12.3)
H11: at (-1.082, 2.078, -0.769); force (-13.8, 26.3, -11.2)
H12: at (-2.126, -0.191, -1.031); force (15.1, 8.2, 16.3)
H13: at (-1.348, -2.085, 0.462); force (18.6, 23.8, -5.7)
H14: at (1.049, -2.143, 0.733); force (8.8, -2.3, 2.8)

NCC/C(O)=C\C=O

Energy above the relaxed shape: 5.9 kcal/mol

N1: at (-1.777, -0.653, 1.554); force (18.1, -2.1, 11.5)
C2: at (-0.327, -0.291, 1.641); force (-8.7, 16.9, -11.2)
C3: at (0.046, 0.579, 0.421); force (-14.6, -6.6, -0.7)
C4: at (-0.041, -0.174, -0.903); force (-62.7, -5.3, 67.3)
O5: at (-1.123, -1.014, -1.046); force (15.1, 19.1, 25.0)
C6: at (0.817, -0.030, -1.870); force (31.3, -14.2, -65.8)
C7: at (2.012, 0.764, -1.949); force (-2.4, 43.1, 61.0)
O8: at (2.380, 1.602, -1.099); force (-6.4, -26.4, -28.8)
H9: at (-2.326, 0.173, 1.735); force (-3.7, 4.0, -0.4)
H10: at (-2.015, -1.317, 2.291); force (1.5, 3.3, -6.7)
H11: at (0.245, -1.196, 1.593); force (5.2, -13.3, 1.4)
H12: at (-0.032, 0.243, 2.559); force (-7.8, -4.1, -5.1)
H13: at (-0.646, 1.450, 0.385); force (9.7, -9.5, -1.3)
H14: at (1.055, 0.960, 0.515); force (1.6, 3.6, 1.3)
H15: at (-1.594, -1.008, -0.145); force (9.2, -2.1, -23.7)
H16: at (0.627, -0.621, -2.758); force (-0.9, -1.8, -1.6)
H17: at (2.599, 0.624, -2.825); force (15.5, -4.4, -22.2)